Relaxed molecules, calculated positions (Å). Atoms in the order of the SMILES, hydrogens last

C#CCC/C=C/CCl

Double bond: C5=C6
Triple bond: C1#C2

atom x y z
C1 1.02 -1.01 -3.04
C2 1.39 -0.91 -1.89
C3 1.79 -0.79 -0.49
C4 0.63 -1.08 0.48
C5 -0.48 -0.10 0.33
C6 -0.93 0.68 1.31
C7 -2.04 1.65 1.14
Cl8 -1.48 3.33 1.43
H9 0.72 -1.10 -4.05
H10 2.61 -1.49 -0.30
H11 2.18 0.21 -0.31
H12 1.01 -1.05 1.50
H13 0.27 -2.09 0.28
H14 -0.93 -0.02 -0.66
H15 -0.48 0.63 2.30
H16 -2.44 1.62 0.13
H17 -2.85 1.49 1.85

C/C=N/Cc1ccc(F)cc1

Double bond: C2=N3
Aromatic bonds: C5:C6, C5:C11, C6:C7, C7:C8, C8:C10, C10:C11

atom x y z
C1 3.35 -1.67 0.73
C2 2.56 -0.51 0.23
N3 1.53 -0.66 -0.49
C4 0.84 0.55 -0.91
C5 -0.60 0.53 -0.47
C6 -1.39 -0.61 -0.67
C7 -2.72 -0.63 -0.29
C8 -3.26 0.51 0.29
F9 -4.55 0.49 0.66
C10 -2.52 1.65 0.51
C11 -1.18 1.65 0.13
H12 4.38 -1.61 0.38
H13 2.91 -2.60 0.38
H14 3.38 -1.67 1.82
H15 2.91 0.49 0.52
H16 0.88 0.59 -2.00
H17 1.32 1.46 -0.53
H18 -0.94 -1.48 -1.12
H19 -3.34 -1.50 -0.44
H20 -2.97 2.51 0.98
H21 -0.58 2.53 0.30

C=CC(=C)/C=C/c1ccc(C(F)(F)F)cc1

Double bonds: C1=C2, C3=C4, C5=C6
Aromatic bonds: C7:C8, C7:C16, C8:C9, C9:C10, C10:C15, C15:C16

atom x y z
C1 1.28 2.56 -3.93
C2 0.57 2.46 -2.81
C3 -0.62 1.60 -2.66
C4 -1.58 1.58 -3.60
C5 -0.75 0.77 -1.46
C6 0.22 0.61 -0.54
C7 0.13 -0.23 0.65
C8 -1.06 -0.80 1.11
C9 -1.08 -1.62 2.22
C10 0.10 -1.87 2.92
C11 0.06 -2.73 4.14
F12 1.27 -3.17 4.49
F13 -0.44 -2.08 5.20
F14 -0.72 -3.81 3.96
C15 1.30 -1.30 2.50
C16 1.30 -0.48 1.37
H17 2.13 3.23 -4.00
H18 1.03 1.98 -4.81
H19 0.87 3.03 -1.94
H20 -1.51 2.20 -4.48
H21 -2.44 0.93 -3.50
H22 -1.69 0.25 -1.36
H23 1.17 1.11 -0.70
H24 -1.99 -0.61 0.58
H25 -2.00 -2.06 2.56
H26 2.21 -1.49 3.04
H27 2.23 -0.04 1.04

CS[C@@H]1CC[C@@H]([SiH3])CC1

atom x y z
C1 3.75 -0.77 -0.61
S2 2.27 -1.42 -1.42
C3 1.01 -0.33 -0.72
C4 0.76 -0.58 0.77
C5 -0.35 0.32 1.30
C6 -1.65 0.13 0.51
Si7 -3.02 1.24 1.16
C8 -1.40 0.36 -0.98
C9 -0.28 -0.53 -1.51
H10 3.72 -0.93 0.46
H11 4.59 -1.32 -1.02
H12 3.87 0.28 -0.83
H13 1.35 0.70 -0.86
H14 1.68 -0.42 1.33
H15 0.49 -1.63 0.90
H16 -0.03 1.37 1.23
H17 -0.51 0.12 2.36
H18 -1.98 -0.91 0.65
H19 -4.26 1.02 0.39
H20 -2.61 2.66 1.01
H21 -3.28 0.97 2.59
H22 -1.13 1.41 -1.15
H23 -2.31 0.18 -1.55
H24 -0.58 -1.58 -1.44
H25 -0.10 -0.33 -2.57